Computed conformers (isolated molecules, atoms numbered as in the SMILES, hydrogens last, from a machine-learned potential, ±0.1 kcal/mol)

N=C([SiH3])Cc1ccco1

conformer: shape | ΔE (kcal/mol)
- 1: N1-C2-C4-C5 137°; C2-C4-C5-C6 111° | 0.00
- 2: N1-C2-C4-C5 -132°; C2-C4-C5-C6 92° | 0.20
- 3: N1-C2-C4-C5 133°; C2-C4-C5-C6 110° | 1.03
- 4: N1-C2-C4-C5 133°; C2-C4-C5-C6 -95° | 1.65

N=CCB(O)O

- 1: N1-C2-C3-B4 -1°; C2-C3-B4-O5 -180°; C3-B4-O5-H11 180°; C3-B4-O6-H12 0°; hydrogen bond O6-H···N1 1.87 Å | 0.00
- 2: N1-C2-C3-B4 0°; C2-C3-B4-O5 -180°; C3-B4-O5-H11 0°; C3-B4-O6-H12 -1°; hydrogen bond O6-H···N1 1.88 Å | 3.25
- 3: N1-C2-C3-B4 -119°; C2-C3-B4-O5 139°; C3-B4-O5-H11 -2°; C3-B4-O6-H12 -180° | 6.87

N=CCCCl

- 1: N1-C2-C3-C4 -111°; C2-C3-C4-Cl5 -64° | 0.00
- 2: N1-C2-C3-C4 -111°; C2-C3-C4-Cl5 -176° | 0.56
- 3: N1-C2-C3-C4 -135°; C2-C3-C4-Cl5 62° | 0.56
- 4: N1-C2-C3-C4 -119°; C2-C3-C4-Cl5 65° | 1.30
- 5: N1-C2-C3-C4 -115°; C2-C3-C4-Cl5 -176° | 1.35

N=CCOC(F)(F)F

- 1: N1-C2-C3-O4 0°; C2-C3-O4-C5 180°; C3-O4-C5-F6 60° | 0.00
- 2: N1-C2-C3-O4 -144°; C2-C3-O4-C5 -177°; C3-O4-C5-F6 180° | 0.36
- 3: N1-C2-C3-O4 -150°; C2-C3-O4-C5 83°; C3-O4-C5-F6 -59° | 0.68
- 4: N1-C2-C3-O4 -1°; C2-C3-O4-C5 107°; C3-O4-C5-F6 -177° | 0.68
- 5: N1-C2-C3-O4 -137°; C2-C3-O4-C5 -102°; C3-O4-C5-F6 177° | 0.72

N=CCOc1ccccc1

- 1: N1-C2-C3-O4 0°; C2-C3-O4-C5 180°; C3-O4-C5-C6 0° | 0.00
- 2: N1-C2-C3-O4 -1°; C2-C3-O4-C5 -84°; C3-O4-C5-C6 -169° | 0.28
- 3: N1-C2-C3-O4 141°; C2-C3-O4-C5 -74°; C3-O4-C5-C6 1° | 0.41
- 4: N1-C2-C3-O4 142°; C2-C3-O4-C5 -72°; C3-O4-C5-C6 177° | 0.41
- 5: N1-C2-C3-O4 153°; C2-C3-O4-C5 -74°; C3-O4-C5-C6 3° | 2.13

N=CCc1ccc(Cl)cc1

- 1: N1-C2-C3-C4 115°; C2-C3-C4-C5 -65° | 0.00
- 2: N1-C2-C3-C4 -1°; C2-C3-C4-C5 -89° | 0.18
- 3: N1-C2-C3-C4 -122°; C2-C3-C4-C5 64° | 1.24
- 4: N1-C2-C3-C4 -2°; C2-C3-C4-C5 79° | 1.35